**Calculated geometry (gas phase, Å, at the energy minimum)**

C/N=C(\Cc1ccc(C#N)cc1)C(F)F, C11H10F2N2

Rotational constants (GHz): 1.333, 0.289, 0.270

25
C11H10F2N2
F 3.227 0.956 -0.385
C -2.372 0.773 -1.636
C -0.067 0.913 -0.954
H -0.006 -0.374 3.653
N 1.384 0.090 2.188
H 1.861 -1.277 -0.814
F 4.033 -0.867 0.496
C -0.087 -0.429 -0.571
H -3.314 -1.138 -1.376
H -1.293 -2.198 -0.430
C -3.545 1.390 -2.183
H 3.658 0.785 1.564
C -1.264 -1.158 -0.728
C 3.235 0.203 0.752
H 0.885 -2.061 0.410
C 1.839 -0.265 1.058
C 1.150 -1.089 -0.009
C -2.403 -0.569 -1.258
N -4.493 1.887 -2.626
H -0.662 0.452 2.242
C 0.042 -0.313 2.570
H 0.840 1.491 -0.841
H -0.268 -1.268 2.141
H -1.181 2.553 -1.779
C -1.199 1.514 -1.483

C/N=C(/Cc1ccc(C#N)cc1)C1CC1, C13H14N2

Rotational constants (GHz): 1.246, 0.308, 0.277

29
C13H14N2
C -1.498 3.202 0.392
H -0.271 -2.744 -0.964
H 1.433 -0.407 1.498
H 1.154 -2.637 1.769
C -1.109 2.654 1.614
H 2.112 -1.892 -3.472
C 0.112 -2.161 -0.142
C -2.452 4.273 0.359
H 0.404 -1.960 -3.042
C -0.832 -1.998 1.026
H 2.353 0.398 0.229
H 0.112 1.191 2.585
C 1.420 -2.038 -2.648
C -0.041 1.671 -0.762
C 0.323 -2.935 1.147
C -0.959 2.709 -0.799
H -1.527 3.040 2.532
H 1.558 -3.048 -2.257
C 1.374 -0.005 0.485
H 0.135 -3.996 1.116
C -0.189 1.615 1.635
C 0.353 1.110 0.454
H -1.262 3.142 -1.741
H -1.818 -2.419 0.909
N -3.224 5.136 0.336
N 1.677 -1.018 -1.640
H -0.799 -1.072 1.577
H 0.383 1.288 -1.680
C 1.077 -1.097 -0.516

C/N=C(\Cc1ccc(C#N)cc1)C1CC1, C13H14N2

Rotational constants (GHz): 1.219, 0.293, 0.278

29
C13H14N2
N -2.101 -5.683 0.032
C 1.032 1.283 -1.342
N -0.304 2.478 0.223
C 0.252 1.764 -2.538
C 0.468 1.487 0.019
C 0.239 -0.890 0.787
H -1.751 3.336 1.433
H -1.638 -0.065 0.149
H 0.904 -4.219 0.999
H -1.187 1.780 2.045
H 1.613 0.380 -1.467
H -0.166 3.220 2.182
H 1.976 -2.021 1.344
C 1.483 2.497 -2.124
C -1.693 -2.203 0.155
H -2.716 -2.262 -0.184
H 2.371 2.397 -2.728
C -0.878 2.699 1.540
C -0.975 -3.376 0.393
H 0.656 0.785 2.048
C 0.351 -3.308 0.823
H 1.972 0.335 0.982
C 0.947 -2.071 1.014
H -0.693 2.232 -2.310
C -1.598 -4.652 0.193
C 0.888 0.450 1.038
C -1.084 -0.972 0.350
H 0.290 1.159 -3.431
H 1.344 3.443 -1.624

C/N=C(/Cc1ccc(C#N)cc1)[C@@H]1CO1, C12H12N2O

Rotational constants (GHz): 1.258, 0.330, 0.305

27
C12H12N2O
C -0.233 -1.074 0.511
O 0.919 1.644 1.722
H 2.702 -2.739 0.912
H -0.898 -0.095 2.289
H -3.074 2.816 -1.490
H -1.380 -1.037 -1.300
H 1.130 -1.279 2.150
C 0.920 -1.556 1.126
C 0.389 -2.227 -1.522
H -2.529 3.579 0.001
H 1.390 1.001 -0.246
N 3.201 -4.206 -2.206
C 1.807 -2.368 0.433
H -0.412 3.158 1.087
C 1.543 -2.703 -0.895
C -0.488 -1.417 -0.819
H -1.345 3.062 -1.211
C -0.132 2.130 0.889
C 1.214 1.889 0.348
H 0.190 -2.494 -2.550
N -2.270 1.491 -0.104
C 2.460 -3.536 -1.619
C -1.201 -0.177 1.247
C -2.294 2.806 -0.734
H -2.204 -0.595 1.195
H 1.863 2.735 0.164
C -1.267 1.193 0.621